Conformers of C#CCBc1ccc(Cl)cc1, calculated (gas phase, atoms numbered as in the SMILES, hydrogens last, ±0.4 kJ/mol)

{"conformer": "1", "shape": "C2-C3-B4-C5 -94°; C3-B4-C5-C6 -178°", "energy_above_the_lowest_kj_per_mol": 0.0}
{"conformer": "2", "shape": "C2-C3-B4-C5 -179°; C3-B4-C5-C6 -180°", "energy_above_the_lowest_kj_per_mol": 1.3}